Bonds broken and formed, computed (gas phase, 298.15 K, bond dissociation enthalpies in kJ/mol, ±2 kJ/mol)

CP(C)c1nccc(S)n1 + F → CP(C)c1nccc(F)n1 + S; broken C-S in CP(C)c1nccc(S)n1 355.1, F-H in F 570.3; formed C-F in CP(C)c1nccc(F)n1 526.4, S-H in S 380.5; ΔH 925.4 - 906.9 = 18.5 kJ/mol